Electron affinities of radicals (computed, isolated molecules, 298.15 K, ±0.5 kcal/mol):

radical: anion, electron affinity (kcal/mol)
[NH]Cc1ccc(F)cn1: [NH-]Cc1ccc(F)cn1, 27.7
C=CCCC(=O)N[O]: C=CCCC(=O)N[O-], 39.5
CC[C](C)C(=O)OO: CC[C-](C)C(=O)OO, 43.7
CN(C)C(=O)[CH]CF: CN(C)C(=O)[CH-]CF, 45.4
C=CC[CH]C(=O)NO: C=CC[CH-]C(=O)NO, 46.7
CCC(C)C(=O)O[O]: CCC(C)C(=O)O[O-], 56.8
C=CCCC(=O)[N]O: C=CCCC(=O)[N-]O, 57.6
[C]#CC1CCC(F)C1: [C-]#CC1CCC(F)C1, 71.1
[C]#CCC(C)(C)F: [C-]#CCC(C)(C)F, 72.7